## Computed conformers (gas phase, atoms numbered as in the SMILES, hydrogens last, machine-learned potential, ±0.1 kcal/mol)

### C1C[C@@H]2CCO[C@@H]3CC[C@@]23C1

conformer,shape,ΔE (kcal/mol)
1,C2 on C3 equatorial; C8 on C7 equatorial; C9 on C10 equatorial; C11 on C10 axial,0.00
2,differs in other angles,2.05

### C1C[C@@H]2CCO[C@@H]3CC[C@]23C1

conformer,shape,ΔE (kcal/mol)
1,C2 on C3 equatorial; C8 on C7 axial; C9 on C10 axial; C11 on C10 equatorial,0.00
2,differs in other angles,2.35

### CC(=O)N/C=C/C(=O)OCc1ccc(C)cc1

conformer,shape,ΔE (kcal/mol)
1,C1-C2-N4-C5 -177°; C2-N4-C5-C6 -180°; C5-C6-C7-O8 0°; C6-C7-O9-C10 -178°; C7-O9-C10-C11 87°,0.00
2,C1-C2-N4-C5 -177°; C2-N4-C5-C6 179°; C5-C6-C7-O8 177°; C6-C7-O9-C10 176°; C7-O9-C10-C11 -85°,0.15
3,C1-C2-N4-C5 -177°; C2-N4-C5-C6 180°; C5-C6-C7-O8 1°; C6-C7-O9-C10 180°; C7-O9-C10-C11 -180°,0.63
4,C1-C2-N4-C5 179°; C2-N4-C5-C6 -179°; C5-C6-C7-O8 2°; C6-C7-O9-C10 179°; C7-O9-C10-C11 -174°,0.75
5,C1-C2-N4-C5 179°; C2-N4-C5-C6 -179°; C5-C6-C7-O8 -178°; C6-C7-O9-C10 -179°; C7-O9-C10-C11 -180°,0.86

### C=CN1[C@@H]2SC[C@@H](C(=O)OC)[C@@H]2CC[C@@]1(C)C#C[C@H]1CCCCN1

conformer,shape,ΔE (kcal/mol)
1,C1-C2-N3-C4 0°; C6-C7-C8-O9 -18°; C7-C8-O10-C11 178°; C18 on C19 axial,0.00
2,C1-C2-N3-C4 7°; C6-C7-C8-O9 -27°; C7-C8-O10-C11 177°; C18 on C19 equatorial,1.92
3,C1-C2-N3-C4 155°; C6-C7-C8-O9 128°; C7-C8-O10-C11 -179°; C18 on C19 axial,2.77
4,C1-C2-N3-C4 156°; C6-C7-C8-O9 7°; C7-C8-O10-C11 -179°; C18 on C19 axial,3.48
5,C1-C2-N3-C4 -2°; C6-C7-C8-O9 127°; C7-C8-O10-C11 -180°,4.75

### C=CN1[C@@H]2SC[C@@H](C(=O)OC)[C@@H]2CC[C@]1(C)C#C[C@@H]1CCCCN1

conformer,shape,ΔE (kcal/mol)
1,C1-C2-N3-C4 -3°; C6-C7-C8-O9 -50°; C7-C8-O10-C11 -180°; C18 on C19 equatorial,0.00
2,C1-C2-N3-C4 132°; C6-C7-C8-O9 127°; C7-C8-O10-C11 -179°; C18 on C19 equatorial,1.80
3,C1-C2-N3-C4 -163°; C6-C7-C8-O9 102°; C7-C8-O10-C11 178°; C18 on C19 axial,6.57
4,C1-C2-N3-C4 -11°; C6-C7-C8-O9 53°; C7-C8-O10-C11 -179°; C18 on C19 axial,7.78

### C=CN1[C@@H]2SC[C@@H](C(=O)OC)[C@H]2CC[C@@]1(C)C#C[C@H]1CCCCN1

conformer,shape,ΔE (kcal/mol)
1,C1-C2-N3-C4 -8°; C6-C7-C8-O9 47°; C7-C8-O10-C11 -179°,0.00
2,C1-C2-N3-C4 108°; C6-C7-C8-O9 43°; C7-C8-O10-C11 -176°,0.00
3,C1-C2-N3-C4 -8°; C6-C7-C8-O9 119°; C7-C8-O10-C11 180°,1.73
4,C1-C2-N3-C4 1°; C6-C7-C8-O9 43°; C7-C8-O10-C11 -178°; C18 on C19 equatorial,3.11
5,C1-C2-N3-C4 0°; C6-C7-C8-O9 -55°; C7-C8-O10-C11 -179°; C18 on C19 equatorial,3.53